## Conformers (calculated, isolated molecules, atoms numbered as in the SMILES, hydrogens last, from a machine-learned potential, ±0.004 eV)

### C=C[C@H](OC/C=C\[C@H]1CO1)C(=O)O

conformer: shape, relative energy (eV)
1: C1-C2-C3-O4 -6°; C2-C3-O4-C5 126°; C3-O4-C5-C6 -70°; O4-C5-C6-C7 121°; C6-C7-C8-C9 -98°; hydrogen bond O13-H···O4 1.91 Å, 0.000
2: C1-C2-C3-O4 -2°; C2-C3-O4-C5 158°; C3-O4-C5-C6 177°; O4-C5-C6-C7 -150°; C6-C7-C8-C9 -90°; hydrogen bond O13-H···O4 2.00 Å, 0.031
3: C1-C2-C3-O4 -116°; C2-C3-O4-C5 76°; C3-O4-C5-C6 -179°; O4-C5-C6-C7 -149°; C6-C7-C8-C9 -88°; hydrogen bond O13-H···O4 1.87 Å, 0.034
4: C1-C2-C3-O4 -132°; C2-C3-O4-C5 172°; C3-O4-C5-C6 -176°; O4-C5-C6-C7 -117°; C6-C7-C8-C9 60°, 0.058

### C=C[C@H](OC/C=C\[C@@H]1CO1)C(=O)O

1: C1-C2-C3-O4 -3°; C2-C3-O4-C5 163°; C3-O4-C5-C6 -67°; O4-C5-C6-C7 106°; C6-C7-C8-C9 -143°; hydrogen bond O13-H···O4 2.05 Å, 0.000
2: C1-C2-C3-O4 7°; C2-C3-O4-C5 84°; C3-O4-C5-C6 66°; O4-C5-C6-C7 29°; C6-C7-C8-C9 -126°; hydrogen bond O13-H···O4 1.92 Å, 0.023
3: C1-C2-C3-O4 -116°; C2-C3-O4-C5 91°; C3-O4-C5-C6 83°; O4-C5-C6-C7 -121°; C6-C7-C8-C9 97°; hydrogen bond O13-H···O4 1.87 Å, 0.034
4: C1-C2-C3-O4 -134°; C2-C3-O4-C5 158°; C3-O4-C5-C6 71°; O4-C5-C6-C7 -118°; C6-C7-C8-C9 97°, 0.042
5: C1-C2-C3-O4 6°; C2-C3-O4-C5 85°; C3-O4-C5-C6 -176°; O4-C5-C6-C7 133°; C6-C7-C8-C9 -78°; hydrogen bond O13-H···O4 1.90 Å, 0.096

### C=C[C@H](OC/C=C/[C@H]1CO1)C1CC1

1: C1-C2-C3-O4 8°; C2-C3-O4-C5 83°; C3-O4-C5-C6 74°; O4-C5-C6-C7 -123°; C6-C7-C8-C9 152°, 0.000
2: C1-C2-C3-O4 -121°; C2-C3-O4-C5 74°; C3-O4-C5-C6 -177°; O4-C5-C6-C7 2°; C6-C7-C8-C9 -69°, 0.006
3: C1-C2-C3-O4 -122°; C2-C3-O4-C5 71°; C3-O4-C5-C6 71°; O4-C5-C6-C7 -121°; C6-C7-C8-C9 -69°, 0.012
4: C1-C2-C3-O4 -2°; C2-C3-O4-C5 170°; C3-O4-C5-C6 -175°; O4-C5-C6-C7 -1°; C6-C7-C8-C9 152°, 0.022
5: C1-C2-C3-O4 -123°; C2-C3-O4-C5 114°; C3-O4-C5-C6 -67°; O4-C5-C6-C7 124°; C6-C7-C8-C9 -72°, 0.098